## Enthalpies of isomers (computed, isolated molecules, 298.15 K)

### C9H14BrN7 (±0.3 kcal/mol)

| isomer | ΔH relative to the lowest isomer listed (kcal/mol) |
| --- | --- |
| NNc1cnc(Br)nc1/C=N/C1NCCCN1 | 0.0 |
| NNc1cnc(Br)nc1/C=N\C1NCCCN1 | 7.3 |

### C12H15F3N2OS (±0.3 kcal/mol)

| isomer | ΔH relative to the lowest isomer listed (kcal/mol) |
| --- | --- |
| C[C@@H](C#CC(F)F)CN(C)[C@@H](C)Oc1cc(F)sn1 | 0.0 |
| C[C@H](C#CC(F)F)CN(C)[C@@H](C)Oc1cc(F)sn1 | 0.8 |

### C2H3BrN2O2 (±0.3 kcal/mol)

| isomer | ΔH relative to the lowest isomer listed (kcal/mol) |
| --- | --- |
| O=CNC(=O)NBr | 0.0 |
| O=[N+]([O-])N/C=C\Br | 86.7 |
| O=[N+]([O-])[C@@H]1N[C@H]1Br | 89.1 |

### C7H15NO2 (±0.5 kcal/mol)

| isomer | ΔH relative to the lowest isomer listed (kcal/mol) |
| --- | --- |
| CC(C)(C)CNCC(=O)O | 0.0 |
| CC[C@@H](C)OC(=O)CCN | 1.0 |
| CN(C)CC(C)(C)C(=O)O | 6.2 |
| CCCC(=O)C[C@@H](O)CN | 12.1 |
| COC[C@@H](CN)CC(C)=O | 25.8 |
| C=CC[C@@](O)(OC)N(C)C | 39.6 |
| CCC/N=C(\COC)OC | 40.8 |
| CCO[C@@]1(OC)C[C@@]1(C)N | 48.3 |
| CON1CCC(CO)CC1 | 56.9 |
| CC(C)CC(C)(C)[N+](=O)[O-] | 61.6 |
| C[C@@H](CC(C)(C)C)[N+](=O)[O-] | 62.1 |
| CC(C)CC[C@@H](C)[N+](=O)[O-] | 63.4 |

### C13H15N5O2S (±0.3 kcal/mol)

| isomer | ΔH relative to the lowest isomer listed (kcal/mol) |
| --- | --- |
| CN(C)C1(C(=O)c2cc(/N=C/c3nncs3)on2)CCC1 | 0.0 |
| CN(C)C1(C(=O)c2cc(/N=C\c3nncs3)on2)CCC1 | 4.9 |

### C6H7FO3 (±0.5 kcal/mol)

| isomer | ΔH relative to the lowest isomer listed (kcal/mol) |
| --- | --- |
| CC(=O)[C@@H]1C[C@H](F)C(=O)O1 | 0.0 |
| CC(=O)[C@@H]1COC(=O)[C@H]1F | 1.4 |
| CC(=O)CC(=O)C(=O)CF | 14.4 |
| C=C[C@@H](F)O/C=C/C(=O)O | 17.5 |
| CC(=O)O/C=C/[C@@H](F)C=O | 18.6 |
| C#CCCOC(=O)OCF | 35.0 |

### C5H11NO3S (±0.2 kcal/mol)

| isomer | ΔH relative to the lowest isomer listed (kcal/mol) |
| --- | --- |
| CS(=O)(=O)C/N=C/CCO | 0.0 |
| CS(=O)(=O)C/N=C\CCO | 4.0 |

### C15H12BrN3O2 (±0.3 kcal/mol)

| isomer | ΔH relative to the lowest isomer listed (kcal/mol) |
| --- | --- |
| CC(=O)c1cccc(/N=C(/C=N/O)c2cccnc2)c1Br | 0.0 |
| CC(=O)c1cccc(/N=C(\C=N\O)c2cccnc2)c1Br | 1.1 |
| CC(=O)c1cccc(/N=C(\C=N/O)c2cccnc2)c1Br | 2.2 |
| CC(=O)c1cccc(/N=C(/C=N\O)c2cccnc2)c1Br | 4.3 |